Geometry, calculated (isolated molecules, Å, at the energy minimum)

**N#C[C@@H]1C[C@@H]2CCCN[C@@H]2[C@@H](COc2cncnc2)N1, C14H19N5O**

Rotational constants (GHz): 0.617, 0.174, 0.152

39
N#C[C@@H]1C[C@@H]2CCCN[C@@H]2[C@@H](COc2cncnc2)N1 C14H19N5O
N -1.5843 1.3629 -4.0328
C -1.2469 1.1104 -2.9564
C -0.8331 0.7979 -1.5829
C -0.7614 2.0693 -0.7396
C -0.2624 1.7476 0.6672
C -0.0792 3.0103 1.5122
C 1.1193 3.8356 1.0537
C 2.3679 2.9614 1.0031
N 2.2077 1.7488 0.2089
C 1.0585 0.9551 0.6205
C 0.9542 -0.2551 -0.3038
C 0.1190 -1.3640 0.3213
O 0.0503 -2.4161 -0.6326
C -0.6390 -3.5260 -0.2712
C -0.7149 -4.5605 -1.2047
N -1.3607 -5.6901 -0.9530
C -1.9400 -5.7849 0.2492
N -1.9317 -4.8669 1.2061
C -1.2756 -3.7295 0.9454
N 0.4897 0.1813 -1.6188
H -1.6072 0.1364 -1.1679
H -0.0904 2.7654 -1.2434
H -1.7457 2.5371 -0.6913
H -1.0204 1.1234 1.1534
H 0.0782 2.7116 2.5528
H -0.9935 3.6066 1.4887
H 1.2768 4.6741 1.7341
H 0.9333 4.2618 0.0652
H 3.2176 3.5169 0.6082
H 2.6309 2.6535 2.0199
H 2.1199 1.9717 -0.7758
H 1.2698 0.5984 1.6357
H 1.9621 -0.6461 -0.4483
H -0.8926 -1.0352 0.5747
H 0.6050 -1.7155 1.2357
H -0.2346 -4.4514 -2.1691
H -2.4681 -6.7039 0.4599
H -1.2693 -2.9868 1.7306
H 0.4908 -0.6056 -2.2548

**N#C[C@@H]1C[C@H]2CCCN[C@@H]2[C@@H](COc2cncnc2)N1, C14H19N5O**

Rotational constants (GHz): 0.580, 0.187, 0.161

39
N#C[C@@H]1C[C@H]2CCCN[C@@H]2[C@@H](COc2cncnc2)N1 C14H19N5O
N 2.0341 -1.3063 -4.0347
C 1.3317 -1.6649 -3.1893
C 0.3964 -2.0716 -2.1226
C -0.9721 -1.4200 -2.3584
C -0.8911 0.0840 -2.1441
C -2.2426 0.7722 -2.2992
C -2.1209 2.2678 -2.0255
C -1.4613 2.5151 -0.6717
N -0.1791 1.8288 -0.5139
C -0.3111 0.3968 -0.7611
C 1.0357 -0.3016 -0.5642
C 1.5937 -0.0964 0.8252
O 0.6878 -0.7193 1.7369
C 0.9831 -0.6171 3.0530
C 2.1089 -0.0062 3.5900
N 2.3095 0.0434 4.9121
C 1.3847 -0.5179 5.6796
N 0.2689 -1.1295 5.2671
C 0.0772 -1.1733 3.9561
N 0.9866 -1.7384 -0.8315
H 0.3093 -3.1570 -2.1760
H -1.3357 -1.6519 -3.3613
H -1.6737 -1.8574 -1.6423
H -0.2027 0.5021 -2.8908
H -2.6431 0.5931 -3.2990
H -2.9474 0.3276 -1.5883
H -1.5135 2.7312 -2.8082
H -3.1017 2.7455 -2.0555
H -1.3033 3.5802 -0.5057
H -2.1184 2.1586 0.1260
H 0.4791 2.2136 -1.1855
H -1.0035 0.0073 -0.0045
H 1.7576 0.1368 -1.2640
H 1.6635 0.9685 1.0466
H 2.5740 -0.5714 0.9010
H 2.8651 0.4515 2.9685
H 1.5470 -0.4774 6.7473
H -0.8184 -1.6595 3.5892
H 0.4460 -2.1869 -0.1011

**CO[C@@H]1[C@H](CO)C[C@H]1CN[C@@H]1CNCC[C@@H]1/C=N\c1ccccc1, C19H29N3O2**

Rotational constants (GHz): 0.292, 0.168, 0.122

53
CO[C@@H]1[C@H](CO)C[C@H]1CN[C@@H]1CNCC[C@@H]1/C=N\c1ccccc1 C19H29N3O2
C -1.1199 -3.4336 2.5162
O -1.1356 -3.5139 1.1004
C -1.3368 -2.2535 0.4997
C -2.7632 -1.8344 0.0603
C -3.6618 -3.0095 -0.2725
O -4.0118 -3.7703 0.8694
C -2.1134 -1.2417 -1.2157
C -0.8688 -2.1303 -0.9522
C 0.5266 -1.6154 -1.2345
N 0.8105 -0.3925 -0.4937
C 2.0482 0.2621 -0.8867
C 3.2658 -0.4973 -0.3723
N 4.4704 0.1931 -0.8158
C 4.5741 1.5187 -0.2203
C 3.3995 2.3681 -0.6861
C 2.0470 1.7099 -0.3717
C 1.7541 1.7811 1.1057
N 0.6930 2.1830 1.6844
C -0.4199 2.6188 0.9362
C -1.5736 1.8337 0.9268
C -2.7053 2.2646 0.2445
C -2.7072 3.4901 -0.4143
C -1.5655 4.2841 -0.3832
C -0.4262 3.8548 0.2879
H -0.9443 -4.4374 2.8933
H -2.0728 -3.0633 2.9040
H -0.3185 -2.7737 2.8555
H -0.8703 -1.4733 1.1074
H -3.2869 -1.1439 0.7216
H -4.5940 -2.6438 -0.7022
H -3.1822 -3.6464 -1.0236
H -3.1939 -4.1825 1.1610
H -2.6441 -1.4119 -2.1515
H -1.9111 -0.1765 -1.1156
H -0.9989 -3.0928 -1.4487
H 0.6467 -1.4726 -2.3199
H 1.2444 -2.3805 -0.9329
H 0.0484 0.2612 -0.6361
H 2.1522 0.3154 -1.9820
H 3.2753 -1.5047 -0.7861
H 3.1934 -0.5871 0.7213
H 5.2864 -0.3556 -0.5849
H 4.5963 1.4784 0.8787
H 5.5078 1.9754 -0.5464
H 3.4787 2.4968 -1.7667
H 3.4478 3.3579 -0.2287
H 1.2584 2.2479 -0.9007
H 2.5511 1.4650 1.7752
H -1.5704 0.8925 1.4604
H -3.5905 1.6431 0.2354
H -3.5910 3.8270 -0.9366
H -1.5589 5.2423 -0.8838
H 0.4608 4.4732 0.3202